## Reaction thermochemistry, computed (gas phase, 298.15 K, ±3 kJ/mol)

reaction: type | reaction enthalpy (kJ/mol) | Gibbs energy of reaction (kJ/mol) | log10 K
- COC(=O)CC(=O)N(C)CCl + ClCl → COC(=O)C(Cl)C(=O)N(C)CCl + Cl: chlorination of a saturated carbon | -96 | -91 | 16.0
- COC(=O)CC(=O)N(C)CCl + C → CCC(=O)N(C)CCl + COC=O: exchange of groups with methane | 30 | 21 | -3.7
- COC(=O)CC(=O)N(C)CF + ClCl → COC(=O)C(Cl)C(=O)N(C)CF + Cl: chlorination of a saturated carbon | -94 | -94 | 16.4
- COC(=O)CC(=O)N(C)CF + O → CN(CF)C(=O)CC(=O)O + CO: hydrolysis of the C(=O)-O bond | 18 | 12 | -2.1
- COC(=O)CC(=O)N(C)CN + C → CC(=O)N(C)CN + COC(C)=O: exchange of groups with methane | 7 | -9 | 1.6
- COC(=O)CC(=O)N(C)CN + ClCl → COC(=O)CC(=O)N(CN)CCl + Cl: chlorination of a saturated carbon | -123 | -120 | 21.0
- COC(=O)CC(=O)N(C)CNC(C)=O + C → CCC(=O)N(C)CNC(C)=O + COC=O: exchange of groups with methane | 33 | 20 | -3.4
- COC(=O)CC(=O)N(C)CNC(C)=O + O → CNCNC(C)=O + COC(=O)CC(=O)O: hydrolysis of the C(=O)-N bond | 38 | 28 | -4.9
- COC(=O)CC(=O)N(C)CO + ClCl → CN(CO)C(=O)CC(=O)OCCl + Cl: chlorination of a saturated carbon | -109 | -106 | 18.6
- COC(=O)CC(=O)N(C)CO → COC(=O)CC(=O)N(C)C=O + [H][H]: loss of hydrogen from the alcohol | 44 | 8 | -1.4
- COC(=O)CC(=O)N(C)COC(C)=O + O → CNCOC(C)=O + COC(=O)CC(=O)O: hydrolysis of the C(=O)-N bond | 18 | 7 | -1.2
- COC(=O)CC(=O)N(C)COC(C)=O + O → CC(=O)O + COC(=O)CC(=O)N(C)CO: hydrolysis of the C(=O)-O bond | 3 | -5 | 0.9